## Computed reaction enthalpies from bond strengths (gas phase, 298.15 K, bond dissociation enthalpies in kJ/mol, from a machine-learned potential, ±3 kJ/mol)

CS(=O)(=O)OCCc1ccc(C#N)cc1 + CCl (chloromethane) -> COS(C)(=O)=O (methyl methanesulfonate) + N#Cc1ccc(CCCl)cc1; broken O-C in CS(=O)(=O)OCCc1ccc(C#N)cc1 373, C-Cl in CCl (chloromethane) 350; formed O-C in COS(C)(=O)=O (methyl methanesulfonate) 360, C-Cl in N#Cc1ccc(CCCl)cc1 355; ΔH 723 - 715 = 8 kJ/mol